## Vibrations, computed (isolated molecules, harmonic)

### C=CCOCC(C)(C)C, C8H16O

Frequencies (harmonic, cm-1): 36, 72, 100, 144, 189, 218, 227, 263, 266, 305, 334, 346, 412, 424, 501, 566, 625, 772, 930, 943, 948, 956, 960, 965, 966, 1000, 1014, 1045, 1056, 1089, 1130, 1191, 1239, 1263, 1272, 1308, 1320, 1327, 1390, 1401, 1401, 1423, 1441, 1460, 1484, 1492, 1495, 1500, 1508, 1512, 1525, 1529, 1699, 2957, 2964, 2984, 2998, 3024, 3028, 3032, 3097, 3100, 3100, 3107, 3123, 3126, 3156, 3168, 3256
Zero-point energy: 141.8 kcal/mol
Entropy at 298.15 K (vibrations below 60 cm^-1 counted as 60): 431.9 J/(mol K)
Rotational constants (GHz): 3.258, 0.785, 0.740

### C=CCOCC(C)C, C7H14O

Frequencies (harmonic, cm-1): 39, 77, 107, 146, 190, 220, 231, 256, 309, 383, 437, 458, 566, 621, 847, 929, 935, 943, 946, 969, 994, 1005, 1014, 1047, 1117, 1173, 1188, 1201, 1215, 1270, 1287, 1320, 1334, 1379, 1400, 1406, 1420, 1442, 1461, 1495, 1497, 1505, 1511, 1519, 1527, 1700, 2957, 2965, 2984, 3001, 3028, 3030, 3042, 3099, 3104, 3115, 3131, 3155, 3168, 3255
Zero-point energy: 124.5 kcal/mol
Entropy at 298.15 K (vibrations below 60 cm^-1 counted as 60): 409.3 J/(mol K)
Rotational constants (GHz): 4.798, 0.894, 0.799

### C=CCOCCC, C6H12O

Frequencies (harmonic, cm-1): 37, 78, 103, 158, 199, 290, 307, 374, 433, 507, 671, 768, 895, 926, 928, 947, 953, 1000, 1026, 1077, 1136, 1147, 1179, 1195, 1276, 1300, 1313, 1321, 1380, 1389, 1416, 1431, 1462, 1485, 1496, 1503, 1517, 1527, 1693, 2971, 2996, 3030, 3039, 3046, 3084, 3086, 3112, 3133, 3141, 3160, 3235
Zero-point energy: 107.0 kcal/mol
Entropy at 298.15 K (vibrations below 60 cm^-1 counted as 60): 382.9 J/(mol K)
Rotational constants (GHz): 7.408, 1.139, 1.064

### C=CCOCCN, C5H11NO

Frequencies (harmonic, cm-1): 40, 78, 109, 174, 247, 304, 321, 390, 444, 525, 676, 840, 882, 925, 928, 950, 989, 1015, 1031, 1106, 1132, 1164, 1180, 1213, 1266, 1307, 1314, 1346, 1385, 1409, 1452, 1463, 1497, 1508, 1516, 1654, 1694, 2995, 2999, 3003, 3050, 3079, 3089, 3141, 3160, 3235, 3510, 3596
Zero-point energy: 100.5 kcal/mol
Entropy at 298.15 K (vibrations below 60 cm^-1 counted as 60): 378.2 J/(mol K)
Rotational constants (GHz): 7.554, 1.156, 1.078

### C=CCOCF, C4H7FO

Frequencies (harmonic, cm-1): 42, 130, 181, 224, 366, 527, 564, 645, 924, 947, 987, 1013, 1024, 1044, 1118, 1190, 1229, 1276, 1314, 1322, 1423, 1451, 1457, 1509, 1537, 1703, 2992, 3034, 3053, 3147, 3160, 3172, 3260
Zero-point energy: 67.1 kcal/mol
Entropy at 298.15 K (vibrations below 60 cm^-1 counted as 60): 340.0 J/(mol K)
Rotational constants (GHz): 11.232, 1.737, 1.614

### C=CCOCS, C4H8OS

Frequencies (harmonic, cm-1): 39, 128, 190, 200, 263, 313, 448, 566, 604, 690, 804, 932, 944, 979, 1014, 1047, 1064, 1118, 1164, 1271, 1307, 1321, 1351, 1425, 1455, 1483, 1512, 1701, 2711, 2978, 3025, 3030, 3148, 3158, 3170, 3258
Zero-point energy: 71.2 kcal/mol
Entropy at 298.15 K (vibrations below 60 cm^-1 counted as 60): 357.5 J/(mol K)
Rotational constants (GHz): 8.223, 1.236, 1.198